## Geometry (computed, gas phase, Å, at the energy minimum)

31
C12H18O
C 4.090 1.325 -1.132
H -2.310 -1.721 -1.577
H -0.571 1.499 0.004
C 3.353 0.672 -2.114
C 2.079 1.612 0.163
C 1.329 0.957 -0.813
H -0.649 0.752 -1.580
H 1.583 1.988 1.050
H -0.801 0.613 2.342
H 4.013 2.309 0.774
O -2.437 0.132 1.140
H -2.981 -2.441 1.440
H 3.843 0.308 -3.007
C -0.389 -0.643 0.047
H -0.025 -1.441 -0.606
C -0.141 0.711 -0.616
H -1.640 -3.073 0.475
C 1.984 0.490 -1.953
C -1.953 -2.259 1.128
H -1.310 -2.278 2.008
H -2.386 1.247 2.808
H -3.728 -1.277 -0.613
C -2.711 -0.991 -0.874
C -1.867 0.381 2.405
C 3.449 1.795 0.008
H -2.747 -0.017 -1.356
H 5.154 1.468 -1.256
C -1.856 -0.935 0.381
H 1.414 -0.016 -2.722
H 0.212 -0.707 0.957
H -2.003 -0.458 3.091

Structure: COC(C)(C)CCc1ccccc1

22
C8H10N2O2
H 3.067 1.696 -0.157
C -0.490 2.080 -2.178
H 3.090 1.323 1.581
N -0.481 -1.059 0.487
H -2.282 -0.551 -1.522
H 2.086 2.660 0.977
H -0.502 2.900 -2.885
H 0.301 -1.030 1.118
C -1.006 -3.089 1.697
C 0.506 0.945 -0.340
O 1.418 0.725 0.642
C 2.474 1.666 0.757
C 0.524 2.007 -1.226
H -1.889 -3.268 2.305
H -0.733 -4.029 1.220
C -0.522 -0.007 -0.435
H 1.293 2.763 -1.195
N -1.471 1.193 -2.288
H -0.186 -2.762 2.332
C -1.364 -2.097 0.616
C -1.483 0.165 -1.427
O -2.351 -2.233 -0.079

Structure: COc1ccncc1NC(C)=O

28
C14H12FN
C 3.334 0.952 0.865
H -2.621 -0.872 -0.519
C 1.935 1.524 -1.004
C -0.170 -0.212 0.304
C -2.370 -1.298 0.445
C 4.194 2.350 -0.889
C -3.345 -2.123 1.124
H -3.040 -2.509 2.090
H -0.451 0.200 -0.658
H 2.829 2.782 -2.491
C 2.100 0.848 0.213
H 0.992 1.474 -1.530
N 6.128 3.730 -1.924
H -5.199 -3.081 1.293
H -5.350 -2.914 -1.261
H 5.323 1.760 0.837
H 3.477 0.438 1.807
C 4.374 1.691 0.326
H -4.544 -1.337 -1.170
C -1.153 -1.032 0.965
C 2.965 2.265 -1.552
F -6.395 -1.441 -0.400
C 1.047 0.042 0.824
H 1.292 -0.396 1.786
C -5.162 -2.047 -0.626
H -0.886 -1.454 1.929
C -4.568 -2.455 0.675
C 5.264 3.114 -1.460

Structure: N#Cc1ccc(/C=C/C=C/C=C\CF)cc1